Geometry and vibrations (computed, isolated molecules, Å, at the energy minimum):

C=C[C@@H](COC)O/C=C\c1ccc(C#N)cc1, C14H15NO2:

32
C14H15NO2
H -4.0461 1.7763 -0.0250
O -0.5725 -1.8291 -2.7585
H 0.0552 1.2443 0.6585
N 3.4028 4.1323 4.1496
C -3.1954 1.1138 -0.0826
H -2.2852 -0.8146 -3.3078
C 0.0749 -1.7786 -4.0109
C 2.9605 3.2062 3.6117
C -3.1418 0.1606 -1.0086
H 0.6575 -0.8591 -4.1139
H 1.3182 -2.3120 1.2727
H -3.9553 0.0423 -1.7147
C 1.3259 -0.1804 1.6496
C 0.8449 1.1103 1.3792
C 0.8111 -1.3907 1.0208
C 2.3679 -0.3134 2.5797
H -0.6487 -1.8315 -4.8296
C -0.2187 -1.5313 0.1727
H -0.4796 -2.5026 -0.2250
C 2.9081 0.7850 3.2247
C 1.3806 2.2154 2.0206
C -2.0132 -0.8088 -1.1772
H 1.0035 3.2048 1.8056
H -2.3728 -1.8273 -0.9934
H -0.9468 0.2052 -2.7309
H 3.7090 0.6643 3.9393
C 2.4122 2.0606 2.9484
H 0.7411 -2.6337 -4.0649
H -2.3999 1.2436 0.6359
O -0.9934 -0.4999 -0.2353
H 2.7558 -1.2995 2.7963
C -1.4600 -0.7527 -2.5872

Vibrational wavenumbers, cm⁻¹: 14, 30, 54, 64, 81, 90, 106, 110, 135, 183, 214, 223, 229, 280, 314, 354, 386, 390, 410, 442, 492, 522, 548, 574, 591, 644, 663, 672, 733, 766, 772, 834, 852, 864, 934, 945, 958, 973, 977, 995, 1013, 1017, 1039, 1041, 1114, 1124, 1134, 1166, 1189, 1192, 1200, 1226, 1231, 1233, 1272, 1293, 1302, 1324, 1331, 1348, 1390, 1425, 1438, 1453, 1464, 1481, 1501, 1505, 1520, 1546, 1596, 1655, 1699, 1700, 2275, 2983, 3002, 3014, 3034, 3061, 3148, 3158, 3169, 3179, 3184, 3199, 3201, 3208, 3242, 3257
Zero-point energy: 681.2 kJ/mol
Entropy at 298.15 K (vibrations below 60 cm^-1 counted as 60): 557.8 J/(mol K)
Rotational constants (GHz): 0.863, 0.199, 0.181

C=C[C@@H](Cc1ccccc1)O/C=C/C(F)(F)F, C13H13F3O:

30
C13H13F3O
C -1.5294 -1.3785 0.1937
H -0.8022 -1.6514 0.9482
F -3.7243 1.7127 3.4024
C -0.3784 0.7977 -0.2097
H -1.5703 0.7657 2.1301
O -0.9150 2.1278 -0.1888
C 1.1557 -1.5079 -2.2294
C -1.8546 1.7964 1.9998
C 2.5144 -0.6372 -0.4548
H 3.4873 -3.7773 -1.2777
H -2.2996 -2.0995 -0.0370
H -2.1911 0.0566 -1.1951
C 3.2411 -1.8216 -0.4243
H 0.1346 0.9402 -2.2872
F -1.8738 2.3754 4.2648
H -1.9319 3.5341 0.8085
C -2.5988 2.3943 3.1335
H 1.6314 -3.4912 -2.8909
H 1.3021 1.6625 -1.1849
H 0.1307 0.6042 0.7397
H 0.3412 -1.3891 -2.9319
F -2.9543 3.6666 2.9185
C -1.5954 2.5123 0.9027
C -1.4649 -0.2074 -0.4339
C 1.4622 -0.4672 -1.3553
C 2.9240 -2.8553 -1.2996
H 2.7696 0.1677 0.2238
H 4.0552 -1.9358 0.2775
C 1.8814 -2.6942 -2.2048
C 0.6533 0.7994 -1.3382

Vibrational wavenumbers, cm⁻¹: 25, 28, 35, 51, 70, 74, 117, 132, 190, 222, 228, 274, 340, 353, 362, 408, 411, 429, 480, 519, 546, 583, 588, 601, 629, 686, 711, 724, 766, 814, 834, 858, 862, 908, 929, 949, 952, 987, 987, 1006, 1014, 1017, 1020, 1050, 1075, 1113, 1136, 1147, 1164, 1174, 1200, 1229, 1233, 1258, 1296, 1310, 1315, 1333, 1350, 1361, 1364, 1380, 1383, 1464, 1488, 1496, 1534, 1633, 1655, 1694, 1717, 3030, 3052, 3104, 3141, 3158, 3166, 3175, 3187, 3197, 3208, 3219, 3238, 3244
Zero-point energy: 612.4 kJ/mol
Entropy at 298.15 K (vibrations below 60 cm^-1 counted as 60): 540.6 J/(mol K)
Rotational constants (GHz): 1.104, 0.177, 0.175

C=C[C@@H](Cc1ccccc1)O/C=C\C(F)(F)F, C13H13F3O:

30
C13H13F3O
C -0.6180 -1.8112 2.6237
C 1.1012 -0.8565 1.2168
F -2.9493 1.2965 0.5772
C -2.4914 0.8771 -1.7007
C 1.6956 1.4109 -1.8286
H 1.7277 3.2409 -2.8538
C -1.2318 0.4375 -1.7000
H 1.4948 1.2403 0.9289
H -3.1753 0.5624 -2.4696
C 1.6496 0.2909 0.4145
C 0.9982 0.4069 -0.9611
H 2.7237 0.1656 0.2705
H 0.1511 2.8386 -1.9725
C 0.0544 -3.0291 2.6380
H -0.6311 0.2095 1.9012
F -4.3006 2.0971 -0.8981
H -0.8658 -0.2253 -2.4757
H 1.7828 -4.1033 1.9520
F -2.3496 2.9714 -0.6270
H 2.7028 -2.1877 0.7016
C 1.1595 2.5573 -2.2408
C 1.2504 -3.1626 1.9428
H -0.3502 -3.8659 3.1894
O -0.3626 0.7731 -0.7351
H 2.7117 1.1515 -2.1042
C -0.0988 -0.7318 1.9183
H 1.0178 -0.5773 -1.4443
H -1.5492 -1.7011 3.1616
C -3.0146 1.8054 -0.6623
C 1.7673 -2.0811 1.2372

Vibrational wavenumbers, cm⁻¹: 19, 25, 32, 48, 61, 77, 102, 121, 215, 226, 264, 289, 314, 335, 340, 412, 450, 476, 506, 526, 577, 583, 618, 627, 632, 670, 711, 712, 752, 772, 829, 842, 861, 911, 928, 949, 960, 976, 989, 1007, 1014, 1018, 1020, 1050, 1071, 1089, 1113, 1155, 1169, 1173, 1201, 1207, 1234, 1237, 1272, 1289, 1298, 1321, 1336, 1365, 1376, 1390, 1455, 1465, 1478, 1488, 1534, 1633, 1654, 1693, 1721, 3000, 3051, 3103, 3152, 3163, 3164, 3166, 3182, 3190, 3198, 3208, 3252, 3254
Zero-point energy: 612.2 kJ/mol
Entropy at 298.15 K (vibrations below 60 cm^-1 counted as 60): 539.1 J/(mol K)
Rotational constants (GHz): 0.657, 0.301, 0.226

C=C[C@@H](Cc1ccccc1)O/C=C/C1CC1, C15H18O:

34
C15H18O
H -1.5856 1.9856 -1.1851
H -2.5640 0.5206 -1.2694
H -0.2841 0.0110 -1.8084
H 2.4696 1.2736 0.1189
H 3.4151 -2.8997 -1.2480
H -1.7164 3.2273 3.4280
C -2.1750 2.4648 2.8142
H 3.4649 -1.4805 -3.3159
C -1.7223 2.2596 1.5164
C -1.7984 1.0374 -0.6898
H -0.9081 2.8535 1.1255
C -3.8034 0.7211 2.5241
C 2.2450 -0.4347 -1.1010
C -2.3018 1.2812 0.7071
H 4.3419 0.0027 -0.7555
C 4.1684 -2.1283 -1.3112
C -0.5250 0.1903 -0.7550
C 3.6879 -0.7013 -1.2526
C -3.3473 0.5182 1.2257
H -0.6702 -1.0646 1.0430
C 1.7921 0.5961 -0.3835
C 4.1974 -1.2781 -2.5484
H -3.5700 1.8574 4.3312
H 5.1075 -2.3684 -0.8370
H -4.6175 0.1225 2.9083
H 5.1559 -0.9403 -2.9112
H -3.8070 -0.2416 0.6065
C -0.8836 -2.2787 -0.6603
H 1.5669 -1.1269 -1.5815
H -1.0437 -3.1933 -0.1085
H -0.8938 -2.3429 -1.7417
C -0.6832 -1.1188 -0.0393
O 0.5043 0.9801 -0.1686
C -3.2166 1.6954 3.3228

Vibrational wavenumbers, cm⁻¹: 27, 30, 49, 59, 70, 90, 109, 138, 209, 226, 247, 254, 334, 373, 380, 408, 412, 446, 488, 520, 610, 620, 629, 709, 720, 778, 784, 799, 808, 827, 859, 883, 894, 908, 922, 938, 942, 952, 982, 987, 1004, 1018, 1021, 1031, 1039, 1051, 1054, 1072, 1105, 1129, 1166, 1173, 1176, 1201, 1203, 1222, 1226, 1230, 1240, 1297, 1300, 1315, 1334, 1354, 1360, 1367, 1384, 1421, 1463, 1473, 1479, 1489, 1514, 1534, 1632, 1655, 1691, 1712, 3014, 3051, 3102, 3136, 3141, 3146, 3162, 3170, 3170, 3181, 3188, 3190, 3192, 3199, 3207, 3227, 3232, 3241
Zero-point energy: 762.6 kJ/mol
Entropy at 298.15 K (vibrations below 60 cm^-1 counted as 60): 531.4 J/(mol K)
Rotational constants (GHz): 1.283, 0.226, 0.211

C=C[C@@H](Cc1ccccc1)O/C=C/C=O, C13H14O2:

29
C13H14O2
C -0.7322 -0.5606 -1.4244
C -0.0768 -2.6698 -0.2565
H 1.1827 0.7673 -2.8116
C 1.2122 -1.1142 2.3675
H 1.0746 -0.3483 4.3920
C -0.5292 0.9257 -1.5277
H -0.3485 -1.0527 -2.3193
O -0.6807 -0.6389 0.9380
H 1.0158 -0.8329 -0.2058
C -0.0255 -1.1718 -0.2154
O 2.8154 -1.3161 4.0953
H -1.7922 -0.8055 -1.3453
H 1.5649 3.2000 -2.9372
C 0.0004 -0.6056 2.0882
H -0.7661 -4.5105 0.4775
H -2.1918 1.4193 -0.2692
C -0.7603 -3.4366 0.5874
C -0.0991 3.6887 -1.6715
H 0.0648 4.7552 -1.7283
H 0.4830 -3.1187 -1.0693
H 1.8083 -1.6769 1.6657
H -0.5631 -0.0812 2.8505
H -1.8177 3.8566 -0.3964
C -1.3698 1.8108 -0.8528
C 0.7437 2.8151 -2.3491
C 0.5278 1.4432 -2.2755
C -1.1571 3.1827 -0.9235
C 1.7382 -0.9126 3.7097
H -1.3215 -3.0117 1.4070

Vibrational wavenumbers, cm⁻¹: 25, 30, 60, 76, 110, 116, 140, 162, 216, 245, 290, 300, 340, 387, 404, 411, 495, 550, 583, 601, 629, 665, 679, 711, 766, 826, 837, 852, 859, 927, 950, 962, 975, 988, 1003, 1006, 1015, 1019, 1021, 1050, 1069, 1109, 1125, 1166, 1173, 1200, 1224, 1234, 1243, 1278, 1299, 1322, 1335, 1362, 1367, 1380, 1391, 1432, 1453, 1479, 1489, 1534, 1633, 1654, 1673, 1699, 1744, 2908, 3022, 3051, 3103, 3155, 3165, 3166, 3179, 3180, 3189, 3197, 3208, 3222, 3253
Zero-point energy: 624.1 kJ/mol
Entropy at 298.15 K (vibrations below 60 cm^-1 counted as 60): 504.8 J/(mol K)
Rotational constants (GHz): 0.861, 0.328, 0.272

C=C[C@@H](Cc1ccccc1)O/C=C\C=O, C13H14O2:

29
C13H14O2
C -0.1681 -3.0686 -1.6607
C -0.8473 -1.7999 -1.8861
C 0.9596 3.0594 -1.2320
C 0.4774 2.4947 -0.0570
H -1.7387 -2.6782 2.0194
H -0.2235 3.0476 0.5569
H 2.2440 2.7965 -2.9328
H 2.9926 0.5426 -2.2318
C 0.8938 1.2259 0.3479
H 1.0046 -0.1477 1.9942
H -1.7813 0.0829 3.3486
C 0.3187 0.5945 1.5840
C -1.1117 -0.9235 -0.9037
H 2.1274 -0.4548 -0.1475
C 2.2894 1.0943 -1.6244
H -1.7090 0.6193 0.8662
O -0.8145 -1.1692 0.3843
H -1.1318 -1.5492 -2.8966
C -1.6107 -0.6523 2.5706
H 0.1192 -3.2841 -0.6192
H 0.1524 1.3506 2.3538
H -1.5895 0.0290 -1.1064
H -2.3221 -2.2518 3.7250
C -1.0162 -0.1038 1.3111
C -1.9064 -1.9318 2.7813
C 1.8045 0.5336 -0.4480
C 1.8670 2.3584 -2.0198
H 0.6326 4.0457 -1.5297
O 0.0876 -3.8602 -2.5476

Vibrational wavenumbers, cm⁻¹: 16, 29, 54, 62, 73, 102, 114, 146, 219, 250, 263, 343, 368, 391, 410, 425, 451, 506, 577, 601, 628, 658, 711, 718, 767, 788, 833, 860, 883, 929, 956, 958, 985, 989, 1003, 1008, 1017, 1019, 1022, 1048, 1051, 1078, 1107, 1154, 1174, 1181, 1200, 1218, 1234, 1279, 1288, 1324, 1334, 1360, 1371, 1385, 1400, 1452, 1465, 1480, 1489, 1534, 1633, 1655, 1676, 1698, 1732, 2962, 3009, 3046, 3100, 3156, 3157, 3163, 3168, 3177, 3188, 3198, 3209, 3220, 3257
Zero-point energy: 622.9 kJ/mol
Entropy at 298.15 K (vibrations below 60 cm^-1 counted as 60): 511.9 J/(mol K)
Rotational constants (GHz): 0.667, 0.480, 0.310